Bond dissociation enthalpies, calculated (isolated molecules, 298.15 K, machine-learned potential, ±0.6 kcal/mol)

**[SiH3]C1CCCCC1 (silylcyclohexane)**

bond: radicals formed, bond dissociation enthalpy (kcal/mol)
C-Si: [SiH3] + [CH]1CCCCC1, 83.1
Si-H: [SiH2]C1CCCCC1 + [H] (hydrogen atom), 92.4
C-H: [SiH3][C]1CCCCC1 + [H] (hydrogen atom), 94.4
C-H: [SiH3]C1[CH]CCCC1 + [H] (hydrogen atom), 97.8
C-H: [SiH3]C1CC[CH]CC1 + [H] (hydrogen atom), 99.0
C-H: [SiH3]C1C[CH]CCC1 + [H] (hydrogen atom), 99.1

**CC(=O)C(=NO)c1cc[nH]n1**

N-O: CC(=O)C(=[N])c1cc[nH]n1 + [OH] (hydroxyl radical), 66.7
O-H: CC(=O)C(=N[O])c1cc[nH]n1 + [H] (hydrogen atom), 83.5
C-C: [CH3] (methyl radical) + O=[C]C(=NO)c1cc[nH]n1, 87.8
C-C: C[C]=O (acetyl radical) + ON=[C]c1cc[nH]n1, 91.2
C-H: [CH2]C(=O)C(=NO)c1cc[nH]n1 + [H] (hydrogen atom), 96.2
N-H: CC(=O)C(=NO)C1=N[N]C=C1 + [H] (hydrogen atom), 103.5
C-C: CC(=O)[C]=NO + [c]1cc[nH]n1, 118.6
C-H: CC(=O)C(=NO)c1c[c][nH]n1 + [H] (hydrogen atom), 120.6
C-H: CC(=O)C(=NO)c1[c]c[nH]n1 + [H] (hydrogen atom), 121.5

**COC1CCC1 (methoxycyclobutane)**

C-O: [CH3] (methyl radical) + [O]C1CCC1, 82.2
C-O: C[O] (methoxy radical) + [CH]1CCC1, 89.1
C-H: CO[C]1CCC1 + [H] (hydrogen atom), 95.9
C-H: [CH2]OC1CCC1 + [H] (hydrogen atom), 96.2
C-H: COC1C[CH]C1 + [H] (hydrogen atom), 100.5
C-H: COC1[CH]CC1 + [H] (hydrogen atom), 101.5

**ClCc1cccc(Oc2ccccc2)c1**

C-Cl: [Cl] (chlorine atom) + [CH2]c1cccc(Oc2ccccc2)c1, 71.7
C-O: ClCc1c[c]ccc1 + [O]c1ccccc1 (phenoxy radical), 81.2
C-O: [O]c1cccc(CCl)c1 + [c]1ccccc1 (phenyl radical), 81.4
C-H: Cl[CH]c1cccc(Oc2ccccc2)c1 + [H] (hydrogen atom), 86.3
C-C: [CH2]Cl + [c]1cccc(Oc2ccccc2)c1, 100.8
C-H: ClCc1cccc(Oc2c[c]ccc2)c1 + [H] (hydrogen atom), 112.7
C-H: ClCc1c[c]cc(Oc2ccccc2)c1 + [H] (hydrogen atom), 113.0
C-H: ClCc1cccc(Oc2cc[c]cc2)c1 + [H] (hydrogen atom), 113.6
C-H: ClCc1cccc(Oc2[c]cccc2)c1 + [H] (hydrogen atom), 113.8
C-H: ClCc1[c]c(Oc2ccccc2)ccc1 + [H] (hydrogen atom), 113.9
C-H: ClCc1[c]ccc(Oc2ccccc2)c1 + [H] (hydrogen atom), 114.0
C-H: ClCc1cc[c]c(Oc2ccccc2)c1 + [H] (hydrogen atom), 114.1

**CSCOc1cccc(-c2ccccc2)c1**

C-O: [CH2]SC + [O]c1cccc(-c2ccccc2)c1, 59.8
C-S: C[S] + [CH2]Oc1cccc(-c2ccccc2)c1, 71.5
C-S: [CH3] (methyl radical) + [S]COc1cccc(-c2ccccc2)c1, 74.3
C-H: CS[CH]Oc1cccc(-c2ccccc2)c1 + [H] (hydrogen atom), 93.5
C-H: [CH2]SCOc1cccc(-c2ccccc2)c1 + [H] (hydrogen atom), 94.9
C-O: CSC[O] + [c]1cccc(-c2ccccc2)c1, 100.0
C-H: CSCOc1[c]c(-c2ccccc2)ccc1 + [H] (hydrogen atom), 111.6
C-H: CSCOc1cccc(-c2c[c]ccc2)c1 + [H] (hydrogen atom), 112.5
C-H: CSCOc1cccc(-c2[c]cccc2)c1 + [H] (hydrogen atom), 112.6
C-H: CSCOc1c[c]cc(-c2ccccc2)c1 + [H] (hydrogen atom), 112.6
C-H: CSCOc1[c]ccc(-c2ccccc2)c1 + [H] (hydrogen atom), 112.7
C-H: CSCOc1cccc(-c2cc[c]cc2)c1 + [H] (hydrogen atom), 112.9
C-H: CSCOc1cc[c]c(-c2ccccc2)c1 + [H] (hydrogen atom), 113.5
C-C: CSCOc1c[c]ccc1 + [c]1ccccc1 (phenyl radical), 118.3

**c1ccc(-c2ccc3nc[nH]c3c2)cc1**

N-H: C1=Nc2ccc(-c3ccccc3)cc2[N]1 + [H] (hydrogen atom), 100.3
C-H: [c]1ccccc1-c1ccc2nc[nH]c2c1 + [H] (hydrogen atom), 112.3
C-H: [c]1cccc(-c2ccc3nc[nH]c3c2)c1 + [H] (hydrogen atom), 112.5
C-H: [c]1cc2nc[nH]c2cc1-c1ccccc1 + [H] (hydrogen atom), 112.9
C-H: [c]1ccc(-c2ccc3nc[nH]c3c2)cc1 + [H] (hydrogen atom), 112.9
C-H: [c]1c(-c2ccccc2)ccc2nc[nH]c12 + [H] (hydrogen atom), 113.4
C-H: [c]1cc(-c2ccccc2)cc2[nH]cnc12 + [H] (hydrogen atom), 114.5
C-H: [c]1nc2ccc(-c3ccccc3)cc2[nH]1 + [H] (hydrogen atom), 115.7
C-C: [c]1ccccc1 (phenyl radical) + [c]1ccc2nc[nH]c2c1, 118.3